# Bonds broken and formed, calculated (isolated molecules, 298.15 K, bond dissociation enthalpies in kJ/mol, machine-learned potential, ±2 kJ/mol)

COC(=N)Cc1ccc(Cl)cc1 + C (methane) → CC (ethane) + N=C(O)Cc1ccc(Cl)cc1
Broken: C-O in COC(=N)Cc1ccc(Cl)cc1 334.5, C-H in C (methane) 438.0
Formed: C-C in CC (ethane) 376.5, O-H in N=C(O)Cc1ccc(Cl)cc1 428.0
ΔH = 772.5 - 804.5 = -32.0 kJ/mol